# Computed electron affinities of radicals (isolated molecules, 298.15 K, ±2 kJ/mol)

| radical | anion | electron affinity (kJ/mol) |
| --- | --- | --- |
| COC(=O)CNCC[NH] | COC(=O)CNCC[NH-] | 101 |
| C[Si](C)(C)C[C](O)C#N | C[Si](C)(C)C[C-](O)C#N | 101 |
| COC(=O)[CH]NCCN | COC(=O)[CH-]NCCN | 123 |
| COC(=O)C[N]CCN | COC(=O)C[N-]CCN | 129 |
| [CH2]C(=O)ON=CC=C | C=CC=NOC([CH2-])=O | 196 |
| C=COC(C=C)CC[O] | C=COC(C=C)CC[O-] | 214 |
| [CH2]C(=O)Nc1nncc(Oc2cc(OCC)cc3ccccc23)n1 | [CH2-]C(=O)Nc1nncc(Oc2cc(OCC)cc3ccccc23)n1 | 219 |
| [O]Cc1nc2ccc(Cc3ccccc3)cc2[nH]1 | [O-]Cc1nc2ccc(Cc3ccccc3)cc2[nH]1 | 271 |
| [O]C(O)Cc1ccc([N+](=O)[O-])cc1 | O=[N+]([O-])c1ccc(CC([O-])O)cc1 | 296 |
| OCC1=Nc2ccc(Cc3ccccc3)cc2[N]1 | OCc1nc2ccc(Cc3ccccc3)cc2[n-]1 | 327 |
| CCOc1cc(Oc2cnnc([N]C(C)=O)n2)c2ccccc2c1 | CCOc1cc(Oc2cnnc([N-]C(C)=O)n2)c2ccccc2c1 | 347 |
| [O]C(=O)c1ccnc(Cc2ccccc2)c1 | O=C([O-])c1ccnc(Cc2ccccc2)c1 | 380 |